Bond strengths, computed (isolated molecules, 298.15 K, ±2 kJ/mol)

CC(=O)OCC(C)OC(C)=O:

| bond | radicals formed | bond dissociation enthalpy (kJ/mol) |
| --- | --- | --- |
| C-C | [CH2]OC(C)=O + C[CH]OC(C)=O | 373.9 |
| C-O | CC([O])=O + [CH2]C(C)OC(C)=O | 378.5 |
| C-O | C[CH]COC(C)=O + CC([O])=O | 380.8 |
| C-C | CC(=O)O[CH]COC(C)=O + [CH3] | 383.0 |
| C-C | CC(=O)OCC(C)O[C]=O + [CH3] | 393.8 |
| C-C | [CH3] + CC(=O)OC(C)CO[C]=O | 396.8 |
| C-H | [CH2]C(=O)OC(C)COC(C)=O + [H] | 412.6 |
| C-H | [CH2]C(=O)OCC(C)OC(C)=O + [H] | 414.0 |
| C-H | C[C](COC(C)=O)OC(C)=O + [H] | 414.5 |
| C-H | CC(=O)O[CH]C(C)OC(C)=O + [H] | 417.7 |
| C-O | C[C]=O + CC(=O)OC(C)C[O] | 423.1 |
| C-O | CC(=O)OCC(C)[O] + C[C]=O | 428.5 |
| C-H | [CH2]C(COC(C)=O)OC(C)=O + [H] | 430.9 |

COC(=O)CS(=O)(=O)NCN(C)C:

| bond | radicals formed | bond dissociation enthalpy (kJ/mol) |
| --- | --- | --- |
| C-S | [CH2]C(=O)OC + CN(C)CN[S](=O)=O | 288.1 |
| C-N | [CH2]NS(=O)(=O)CC(=O)OC + C[N]C | 325.6 |
| C-N | C[N]CNS(=O)(=O)CC(=O)OC + [CH3] | 326.8 |
| N-S | COC(=O)C[S](=O)=O + CN(C)C[NH] | 327.1 |
| C-N | COC(=O)CS([NH])(=O)=O + [CH2]N(C)C | 361.4 |
| C-O | [CH3] + CN(C)CNS(=O)(=O)CC([O])=O | 378.9 |
| C-H | COC(=O)CS(=O)(=O)N[CH]N(C)C + [H] | 387.7 |
| C-H | [CH2]N(C)CNS(=O)(=O)CC(=O)OC + [H] | 393.4 |
| C-C | CO[C]=O + [CH2]S(=O)(=O)NCN(C)C | 394.8 |
| C-H | COC(=O)[CH]S(=O)(=O)NCN(C)C + [H] | 412.5 |
| C-H | [CH2]OC(=O)CS(=O)(=O)NCN(C)C + [H] | 419.7 |
| C-O | C[O] + CN(C)CNS(=O)(=O)C[C]=O | 426.6 |
| N-H | COC(=O)CS(=O)(=O)[N]CN(C)C + [H] | 441.5 |

NN=Cc1ccc(C(F)(F)F)cc1:

| bond | radicals formed | bond dissociation enthalpy (kJ/mol) |
| --- | --- | --- |
| N-N | [NH2] + [N]=Cc1ccc(C(F)(F)F)cc1 | 270.9 |
| N-H | [NH]N=Cc1ccc(C(F)(F)F)cc1 + [H] | 364.0 |
| C-H | NN=[C]c1ccc(C(F)(F)F)cc1 + [H] | 427.6 |
| C-C | [CH]=NN + FC(F)(F)c1cc[c]cc1 | 458.8 |
| C-C | NN=Cc1cc[c]cc1 + F[C](F)F | 463.9 |
| C-H | NN=Cc1[c]cc(C(F)(F)F)cc1 + [H] | 474.9 |
| C-H | NN=Cc1c[c]c(C(F)(F)F)cc1 + [H] | 477.1 |
| C-F | NN=Cc1ccc([C](F)F)cc1 + [F] | 491.2 |

CC(=O)Nc1cc(C(C)(C)C)n[nH]1:

| bond | radicals formed | bond dissociation enthalpy (kJ/mol) |
| --- | --- | --- |
| C-C | C[C](C)c1cc(NC(C)=O)[nH]n1 + [CH3] | 323.6 |
| C-N | C[C]=O + CC(C)(C)c1cc([NH])[nH]n1 | 331.8 |
| N-H | CC(=O)[N]c1cc(C(C)(C)C)n[nH]1 + [H] | 374.6 |
| C-C | [CH3] + CC(C)(C)c1cc(N[C]=O)[nH]n1 | 380.0 |
| N-H | CC(=O)NC1=CC(C(C)(C)C)=N[N]1 + [H] | 398.4 |
| C-H | [CH2]C(=O)Nc1cc(C(C)(C)C)n[nH]1 + [H] | 408.7 |
| C-H | [CH2]C(C)(C)c1cc(NC(C)=O)[nH]n1 + [H] | 427.9 |
| C-C | CC(=O)Nc1c[c]n[nH]1 + C[C](C)C | 441.7 |
| C-N | CC([NH])=O + CC(C)(C)c1c[c][nH]n1 | 493.3 |
| C-H | CC(=O)Nc1[c]c(C(C)(C)C)n[nH]1 + [H] | 502.3 |

COC(=O)c1ccncc1Br:

| bond | radicals formed | bond dissociation enthalpy (kJ/mol) |
| --- | --- | --- |
| C-Br | COC(=O)c1[c]cncc1 + [Br] | 326.8 |
| C-O | [CH3] + [O]C(=O)c1ccncc1Br | 363.1 |
| C-O | C[O] + O=[C]c1ccncc1Br | 413.0 |
| C-H | [CH2]OC(=O)c1ccncc1Br + [H] | 417.2 |
| C-C | CO[C]=O + Brc1[c]ccnc1 | 428.8 |
| C-H | COC(=O)c1c[c]ncc1Br + [H] | 454.2 |
| C-H | COC(=O)c1ccn[c]c1Br + [H] | 454.5 |
| C-H | COC(=O)c1[c]cncc1Br + [H] | 476.1 |

NCCC=CCC(=O)O:

| bond | radicals formed | bond dissociation enthalpy (kJ/mol) |
| --- | --- | --- |
| C-C | [CH2]N + [CH2]C=CCC(=O)O | 293.3 |
| C-C | [CH2]C=CCCN + O=[C]O | 332.9 |
| C-H | NCCC=C[CH]C(=O)O + [H] | 348.9 |
| C-N | [NH2] + [CH2]CC=CCC(=O)O | 368.5 |
| C-H | NC[CH]C=CCC(=O)O + [H] | 369.1 |
| C-H | N[CH]CC=CCC(=O)O + [H] | 385.6 |
| C-C | [CH]=CCCN + [CH2]C(=O)O | 412.8 |
| N-H | [NH]CCC=CCC(=O)O + [H] | 418.0 |
| C-C | [CH2]CN + [CH]=CCC(=O)O | 434.0 |
| C-H | NCC[C]=CCC(=O)O + [H] | 451.3 |
| C-H | NCCC=[C]CC(=O)O + [H] | 454.9 |
| O-H | NCCC=CCC([O])=O + [H] | 462.4 |
| C-O | NCCC=CC[C]=O + [OH] | 462.8 |